Tautomers, calculated (gas phase, 298.15 K, machine-learned potential, ±0.6 kcal/mol)

tautomer A: tautomer B; ΔH (A to B) (kcal/mol); ΔG (A to B) (kcal/mol)
COP(=O)(OC)OCCC(=O)O: COP(=O)(OC)OCC=C(O)O; 15.9; 16.8
CC(=O)OC(N)C(=O)OC[N+](=O)[O-]: CC(=O)OC(=N)C(O)OC=[N+]([O-])O; 31.6; 31.7
CC(=O)OC(N)C(=O)OC[N+](=O)[O-]: CC(=O)OC(N)=C(O)OC=[N+]([O-])O; 42.1; 41.7
CC(=O)OC(N)C(=O)OC[N+](=O)[O-]: CC(=O)OC(=N)C(O)OC[N+](=O)[O-]; 14.6; 15.3
CC(=O)OC(N)C(=O)OC[N+](=O)[O-]: C=C(O)OC(N)=C(O)OC=[N+]([O-])O; 64.6; 65.3
COC(=O)c1cccc(C=CC[N+](=O)[O-])c1: COC(=O)c1cccc(C=CC=[N+]([O-])O)c1; 5.1; 5.2
CS(=O)(=O)COC(=O)COS(=O)(=O)O: CS(=O)(=O)COC(O)=COS(=O)(=O)O; 23.6; 24.0
COc1ccc(C(C)=O)s1: C=C(O)c1ccc(OC)s1; 14.1; 14.6
[N-]=[N+]=CC(=O)Cc1ccc(N)cc1: [N-]=[N+]=CC(O)=Cc1ccc(N)cc1; 13.0; 13.0